## Computed deprotonation enthalpies (isolated molecules, 298.15 K, machine-learned potential, ±0.6 kcal/mol)

### NCCOC(=O)c1cccc(-c2ccccc2)c1

ion formed,atom,deprotonation enthalpy (kcal/mol)
[NH-]CCOC(=O)c1cccc(-c2ccccc2)c1,N,389.4

### CC#CCC(=N)OCCO

ion formed,atom,deprotonation enthalpy (kcal/mol)
CC#CCC(=N)OCC[O-],O,366.9